# Bond lengths and angles, computed (isolated molecules, atoms numbered as in the SMILES, hydrogens last)

## NC[C@H]1CCCC[C@@H]1C(F)(F)F

bond: length (Å)
N1-C2: 1.465
C2-C3: 1.531
C3-C4: 1.530
C4-C5: 1.522
C5-C6: 1.521
C6-C7: 1.522
C7-C8: 1.532
C8-C9: 1.513
C9-F10: 1.347
C9-F11: 1.340
C9-F12: 1.340
C8-C3: 1.538

angle: value (degrees)
N1-C2-C3: 111.6
C2-C3-C4: 109.9
C2-C3-C8: 114.5
C4-C3-C8: 109.3
C3-C4-C5: 112.7
C4-C5-C6: 110.6
C5-C6-C7: 110.8
C6-C7-C8: 111.1
C7-C8-C9: 109.6
C7-C8-C3: 110.9
C9-C8-C3: 112.9
C8-C9-F10: 112.5
C8-C9-F11: 112.1
C8-C9-F12: 112.4

## NC[C@H]1CCCC[C@@H]1C1CC1

bond: length (Å)
N1-C2: 1.463
C2-C3: 1.524
C3-C4: 1.529
C4-C5: 1.524
C5-C6: 1.522
C6-C7: 1.523
C7-C8: 1.530
C8-C9: 1.510
C9-C10: 1.502
C10-C11: 1.504
C8-C3: 1.536
C11-C9: 1.502

angle: value (degrees)
N1-C2-C3: 111.4
C2-C3-C4: 110.9
C2-C3-C8: 111.8
C4-C3-C8: 110.6
C3-C4-C5: 112.4
C4-C5-C6: 110.9
C5-C6-C7: 110.5
C6-C7-C8: 112.3
C7-C8-C9: 110.1
C7-C8-C3: 110.5
C9-C8-C3: 112.6
C8-C9-C10: 121.0
C8-C9-C11: 119.0
C10-C9-C11: 60.1

## NC[C@H]1CCCC[C@H]1Cc1ccccc1

bond: length (Å)
N1-C2: 1.463
C2-C3: 1.523
C3-C4: 1.529
C4-C5: 1.525
C5-C6: 1.525
C6-C7: 1.526
C7-C8: 1.532
C8-C9: 1.537
C9-C10: 1.504
C10:C11: 1.394
C11:C12: 1.392
C12:C13: 1.390
C13:C14: 1.392
C14:C15: 1.389
C8-C3: 1.537
C15:C10: 1.397

angle: value (degrees)
N1-C2-C3: 111.5
C2-C3-C4: 110.2
C2-C3-C8: 113.9
C4-C3-C8: 111.8
C3-C4-C5: 111.7
C4-C5-C6: 111.0
C5-C6-C7: 110.7
C6-C7-C8: 112.8
C7-C8-C9: 112.6
C7-C8-C3: 109.4
C9-C8-C3: 112.7
C8-C9-C10: 112.3
C9-C10-C11: 121.5
C9-C10-C15: 120.0

## NC[C@H]1CCCC[C@@H]1O

bond: length (Å)
N1-C2: 1.469
C2-C3: 1.525
C3-C4: 1.529
C4-C5: 1.523
C5-C6: 1.524
C6-C7: 1.522
C7-C8: 1.517
C8-O9: 1.415
C8-C3: 1.530

angle: value (degrees)
N1-C2-C3: 112.0
C2-C3-C4: 109.3
C2-C3-C8: 112.3
C4-C3-C8: 110.2
C3-C4-C5: 112.4
C4-C5-C6: 110.7
C5-C6-C7: 110.5
C6-C7-C8: 111.9
C7-C8-O9: 107.2
C7-C8-C3: 111.4
O9-C8-C3: 112.7